Bonds broken and formed, calculated (gas phase, 298.15 K, bond dissociation enthalpies in kJ/mol, machine-learned potential, ±2 kJ/mol)

CC(=O)NCC(N)CF + F (hydrogen fluoride) -> NF + CC(=O)NCCCF
Broken: N-C in CC(=O)NCC(N)CF 373.0, F-H in F (hydrogen fluoride) 570.3
Formed: N-F in NF 291.8, C-H in CC(=O)NCCCF 423.6
ΔH = 943.3 - 715.4 = 227.9 kJ/mol

CC(=O)NCC(N)c1ccccc1 + N (ammonia) -> CC(=O)NCC(N)N + c1ccccc1 (benzene)
Broken: C-C in CC(=O)NCC(N)c1ccccc1 396.7, N-H in N (ammonia) 448.6
Formed: C-N in CC(=O)NCC(N)N 344.5, C-H in c1ccccc1 (benzene) 471.0
ΔH = 845.3 - 815.5 = 29.8 kJ/mol

CC(=O)NCCN + [H][H] (hydrogen) -> CN (methylamine) + CNC(C)=O (N-methylacetamide)
Broken: C-C in CC(=O)NCCN 325.6, H-H in [H][H] (hydrogen) 435.4
Formed: C-H in CN (methylamine) 387.8, C-H in CNC(C)=O (N-methylacetamide) 391.9
ΔH = 761.0 - 779.7 = -18.7 kJ/mol

CC(=O)OC(N)C[SiH3] + ClCl (chlorine) -> NC(Cl)C[SiH3] + CC(=O)OCl
Broken: C-O in CC(=O)OC(N)C[SiH3] 370.4, Cl-Cl in ClCl (chlorine) 242.0
Formed: C-Cl in NC(Cl)C[SiH3] 345.1, O-Cl in CC(=O)OCl 196.7
ΔH = 612.4 - 541.8 = 70.6 kJ/mol